**Computed bond lengths and angles (gas phase, atoms numbered as in the SMILES, hydrogens last)**

**C#C[C@@H]1CN[C@](C(N)=O)(C(F)(F)S(=O)(=O)CN(C)C)[C@@H]1P(C)C**

bond: length (Å)
- C1#C2: 1.205
- C2-C3: 1.463
- C3-C4: 1.534
- C4-N5: 1.462
- N5-C6: 1.471
- C6-C7: 1.548
- C7-N8: 1.352
- C7=O9: 1.215
- C6-C10: 1.532
- C10-F11: 1.345
- C10-F12: 1.340
- C10-S13: 1.869
- S13=O14: 1.432
- S13=O15: 1.432
- S13-C16: 1.794
- C16-N17: 1.432
- N17-C18: 1.454
- N17-C19: 1.453
- C6-C20: 1.582
- C20-P21: 1.873
- P21-C22: 1.841
- P21-C23: 1.836
- C20-C3: 1.547
- C1-H24: 1.062
- C3-H25: 1.090
- C4-H26: 1.091
- C4-H27: 1.087
- N5-H28: 1.014
- N8-H29: 1.005
- N8-H30: 1.007
- C16-H31: 1.100
- C16-H32: 1.088
- C18-H33: 1.087
- C18-H34: 1.100
- C18-H35: 1.088
- C19-H36: 1.088
- C19-H37: 1.088
- C19-H38: 1.099
- C20-H39: 1.094
- C22-H40: 1.089
- C22-H41: 1.092
- C22-H42: 1.090
- C23-H43: 1.086
- C23-H44: 1.090
- C23-H45: 1.091

angle: value (degrees)
- C1-C2-C3: 178.2
- C2-C3-C4: 110.9
- C2-C3-C20: 114.5
- C4-C3-C20: 101.5
- C3-C4-N5: 105.4
- C4-N5-C6: 106.4
- N5-C6-C7: 111.2
- N5-C6-C10: 107.7
- N5-C6-C20: 107.0
- C7-C6-C10: 110.5
- C7-C6-C20: 106.3
- C10-C6-C20: 114.1
- C6-C7-N8: 114.2
- C6-C7-O9: 120.9

**C#C[C@@H]1CN[C@](C(N)=O)(C(F)(F)S(=O)(=O)CN(C)C)[C@H]1P(C)C**

bond: length (Å)
- C1#C2: 1.205
- C2-C3: 1.456
- C3-C4: 1.524
- C4-N5: 1.456
- N5-C6: 1.462
- C6-C7: 1.535
- C7-N8: 1.341
- C7=O9: 1.223
- C6-C10: 1.545
- C10-F11: 1.349
- C10-F12: 1.348
- C10-S13: 1.877
- S13=O14: 1.434
- S13=O15: 1.443
- S13-C16: 1.857
- C16-N17: 1.406
- N17-C18: 1.454
- N17-C19: 1.451
- C6-C20: 1.575
- C20-P21: 1.864
- P21-C22: 1.833
- P21-C23: 1.838
- C20-C3: 1.550
- C1-H24: 1.061
- C3-H25: 1.094
- C4-H26: 1.093
- C4-H27: 1.088
- N5-H28: 1.011
- N8-H29: 1.006
- N8-H30: 1.004
- C16-H31: 1.088
- C16-H32: 1.091
- C18-H33: 1.089
- C18-H34: 1.089
- C18-H35: 1.092
- C19-H36: 1.089
- C19-H37: 1.088
- C19-H38: 1.096
- C20-H39: 1.094
- C22-H40: 1.087
- C22-H41: 1.090
- C22-H42: 1.089
- C23-H43: 1.089
- C23-H44: 1.090
- C23-H45: 1.087

angle: value (degrees)
- C1-C2-C3: 177.8
- C2-C3-C4: 113.1
- C2-C3-C20: 113.4
- C4-C3-C20: 102.7
- C3-C4-N5: 101.2
- C4-N5-C6: 109.8
- N5-C6-C7: 109.8
- N5-C6-C10: 111.4
- N5-C6-C20: 104.3
- C7-C6-C10: 109.1
- C7-C6-C20: 114.5
- C10-C6-C20: 107.7
- C6-C7-N8: 114.4
- C6-C7-O9: 121.6

**C#C[C@@H]1CN[C@@H](/C=N/[C@@H]2CC[C@@H]3CCCC[C@@H]3OC2)[C@@H]1C(=O)OC**

bond: length (Å)
- C1#C2: 1.206
- C2-C3: 1.457
- C3-C4: 1.538
- C4-N5: 1.455
- N5-C6: 1.460
- C6-C7: 1.503
- C7=N8: 1.268
- N8-C9: 1.469
- C9-C10: 1.529
- C10-C11: 1.529
- C11-C12: 1.530
- C12-C13: 1.535
- C13-C14: 1.526
- C14-C15: 1.525
- C15-C16: 1.525
- C16-C17: 1.516
- C17-O18: 1.426
- O18-C19: 1.411
- C6-C20: 1.561
- C20-C21: 1.508
- C21=O22: 1.205
- C21-O23: 1.340
- O23-C24: 1.432
- C20-C3: 1.551
- C19-C9: 1.550
- C17-C12: 1.532
- C1-H25: 1.062
- C3-H26: 1.092
- C4-H27: 1.090
- C4-H28: 1.088
- N5-H29: 1.015
- C6-H30: 1.092
- C7-H31: 1.096
- C9-H32: 1.092
- C10-H33: 1.090
- C10-H34: 1.091
- C11-H35: 1.091
- C11-H36: 1.093
- C12-H37: 1.094
- C13-H38: 1.092
- C13-H39: 1.094
- C14-H40: 1.093
- C14-H41: 1.091
- C15-H42: 1.090
- C15-H43: 1.094
- C16-H44: 1.090
- C16-H45: 1.093
- C17-H46: 1.101
- C19-H47: 1.089
- C19-H48: 1.093
- C20-H49: 1.088
- C24-H50: 1.087
- C24-H51: 1.087
- C24-H52: 1.084

angle: value (degrees)
- C1-C2-C3: 178.1
- C2-C3-C4: 114.7
- C2-C3-C20: 115.2
- C4-C3-C20: 101.7
- C3-C4-N5: 104.9
- C4-N5-C6: 107.3
- N5-C6-C7: 112.0
- N5-C6-C20: 108.0
- C7-C6-C20: 109.6
- C6-C7-N8: 121.3
- C7-N8-C9: 117.9
- N8-C9-C10: 107.6
- N8-C9-C19: 113.6
- C10-C9-C19: 111.7

**C#C[C@@H]1CN[C@@H](/C=N\[C@@H]2CC[C@H]3CCCC[C@H]3OC2)[C@@H]1C(=O)OC**

bond: length (Å)
- C1#C2: 1.206
- C2-C3: 1.462
- C3-C4: 1.540
- C4-N5: 1.457
- N5-C6: 1.471
- C6-C7: 1.516
- C7=N8: 1.270
- N8-C9: 1.460
- C9-C10: 1.530
- C10-C11: 1.532
- C11-C12: 1.530
- C12-C13: 1.534
- C13-C14: 1.526
- C14-C15: 1.525
- C15-C16: 1.525
- C16-C17: 1.517
- C17-O18: 1.424
- O18-C19: 1.411
- C6-C20: 1.556
- C20-C21: 1.508
- C21=O22: 1.204
- C21-O23: 1.340
- O23-C24: 1.433
- C20-C3: 1.552
- C19-C9: 1.550
- C17-C12: 1.530
- C1-H25: 1.062
- C3-H26: 1.089
- C4-H27: 1.092
- C4-H28: 1.087
- N5-H29: 1.012
- C6-H30: 1.088
- C7-H31: 1.090
- C9-H32: 1.093
- C10-H33: 1.090
- C10-H34: 1.093
- C11-H35: 1.092
- C11-H36: 1.092
- C12-H37: 1.092
- C13-H38: 1.094
- C13-H39: 1.092
- C14-H40: 1.093
- C14-H41: 1.091
- C15-H42: 1.094
- C15-H43: 1.091
- C16-H44: 1.090
- C16-H45: 1.093
- C17-H46: 1.101
- C19-H47: 1.089
- C19-H48: 1.093
- C20-H49: 1.091
- C24-H50: 1.087
- C24-H51: 1.087
- C24-H52: 1.083

angle: value (degrees)
- C1-C2-C3: 177.7
- C2-C3-C4: 110.5
- C2-C3-C20: 112.4
- C4-C3-C20: 100.4
- C3-C4-N5: 105.3
- C4-N5-C6: 105.6
- N5-C6-C7: 108.8
- N5-C6-C20: 107.1
- C7-C6-C20: 111.1
- C6-C7-N8: 129.1
- C7-N8-C9: 120.0
- N8-C9-C10: 110.2
- N8-C9-C19: 108.8
- C10-C9-C19: 111.4